Enthalpies of isomers (computed, isolated molecules, 298.15 K)

**C10H12OS (±0.2 kcal/mol)**

isomer: relative enthalpy (kcal/mol)
S[C@@H]1C[C@@H](c2ccccc2)CO1: 0.0
S[C@@H]1C[C@H](c2ccccc2)CO1: 1.2

**C20H32O (±0.3 kcal/mol)**

C=C[C@@]12CC[C@]1(CO)C[C@@H](/C=C/C1CCCCCCC1)C2: 0.0
C=C[C@@]12CC[C@@]1(CO)C[C@H](/C=C\C1CCCCCCC1)C2: 32.2
C=C[C@@]12CC[C@@]1(CO)C[C@@H](/C=C/C1CCCCCCC1)C2: 32.8

**C10H10S (±0.2 kcal/mol)**

CC#C[C@@H]1C[C@H]1c1cccs1: 0.0
CC#C[C@@H]1C[C@@H]1c1cccs1: 0.3

**C13H12O4S (±0.8 kcal/mol)**

CC(=O)Oc1cccc2ccc(S(C)(=O)=O)cc12: 0.0
CC(=O)Oc1ccc2cccc(S(C)(=O)=O)c2c1: 0.6
COC(=O)c1ccc2cccc(S(C)(=O)=O)c2c1: 1.6
COC(=O)c1cccc2ccc(S(C)(=O)=O)cc12: 2.8
O=S(=O)(OCOc1ccccc1)c1ccccc1: 20.0
COS(=O)(=O)c1cccc(Oc2ccccc2)c1: 24.4